Electron affinities of radicals, calculated (isolated molecules, 298.15 K, machine-learned potential, ±0.7 kcal/mol)

radical: anion; electron affinity (kcal/mol)
CC1CCC(C)(C=Cc2cscn2)[N]1: CC1CCC(C)(C=Cc2cscn2)[N-]1; 26.8
CC1CCC(C(C)C)CCC(C)(C[N]c2csc(F)c2)C1: CC1CCC(C(C)C)CCC(C)(C[N-]c2csc(F)c2)C1; 40.8
CC1CCC(B([O])O)C(N(C)C)C1: CC1CCC(B([O-])O)C(N(C)C)C1; 66.5
CC1CCC(C(=O)O)(C(=O)Oc2cc(B([O])O)co2)C1: CC1CCC(C(=O)O)(C(=O)Oc2cc(B([O-])O)co2)C1; 78.3
CC1CCC(C(C)C)C(C)(C(=O)[N]C#N)CC1: CC1CCC(C(C)C)C(C)(C(=O)[N-]C#N)CC1; 89.8
CC1CCC(C([O])=O)(C(=O)Oc2cc(B(O)O)co2)C1: CC1CCC(C(=O)[O-])(C(=O)Oc2cc(B(O)O)co2)C1; 93.1